Calculated positions (Å) and forces (kcal/mol/Å, ±0.2), distorted molecules. Atoms in the order of the SMILES, hydrogens last

C=CC[C@H]1CC[C@@H]1c1cccs1

Energy above the relaxed shape: 24.1 kcal/mol

26
positions, forces
C 1.813 -1.292 -3.289 74.5 -41.5 -41.1
C 2.010 -0.381 -2.336 8.8 -3.8 -3.7
C 0.913 0.318 -1.595 -1.8 -0.4 -0.4
C 0.917 -0.027 -0.118 0.3 -0.5 -0.2
C 2.076 0.455 0.781 0.0 0.1 -0.3
C 1.043 0.675 1.906 -0.1 -0.1 0.2
C -0.057 0.734 0.818 -0.4 0.6 0.0
C -1.417 0.195 1.075 -0.1 0.3 0.0
C -2.624 0.796 0.841 0.1 -0.2 0.0
C -3.737 -0.019 1.187 0.2 0.6 -0.1
C -3.357 -1.232 1.680 0.5 -0.2 0.1
S -1.650 -1.385 1.727 -0.3 -0.4 0.0
H 2.888 -1.933 -3.926 -84.5 50.2 49.8
H 0.813 -1.566 -3.600 3.3 -4.2 -4.4
H 3.025 -0.133 -2.044 -0.4 0.3 0.3
H 1.033 1.402 -1.693 0.2 -0.5 -0.6
H -0.054 0.056 -2.032 -0.2 0.1 0.3
H 0.773 -1.103 0.015 0.0 0.0 0.1
H 2.899 -0.231 0.968 0.0 0.2 -0.1
H 2.473 1.405 0.419 0.1 -0.2 0.1
H 0.929 -0.221 2.517 0.0 -0.2 0.1
H 1.153 1.539 2.557 0.1 0.0 -0.1
H -0.160 1.762 0.459 0.1 -0.1 0.0
H -2.704 1.794 0.434 -0.1 0.0 0.0
H -4.767 0.282 1.077 -0.1 -0.1 -0.1
H -3.981 -2.040 2.021 0.0 0.0 0.0

CN(C)[C@H]1C(=O)OC[C@@H]1Cc1ccccc1

Energy above the relaxed shape: 11.3 kcal/mol

33
positions, forces
C -2.557 -1.188 0.883 -15.1 -7.7 32.6
N -2.007 0.124 0.737 12.3 29.6 -20.9
C -3.058 1.162 0.734 11.8 -16.7 5.4
C -1.158 0.185 -0.455 16.1 2.0 31.1
C -1.862 0.234 -1.777 87.0 46.1 -7.0
O -2.895 -0.171 -2.110 -63.9 -26.1 -20.5
O -1.017 0.952 -2.648 -11.1 -10.4 4.7
C 0.200 1.365 -1.959 -22.0 6.6 -29.3
C -0.192 1.404 -0.532 -1.4 -13.5 26.0
C 0.988 1.403 0.465 -33.8 -3.3 39.0
C 1.767 0.108 0.467 30.6 29.2 -15.5
C 1.453 -0.989 1.233 -69.2 33.5 30.9
C 2.158 -2.133 1.217 35.7 -49.5 -7.2
C 3.291 -2.223 0.403 7.1 -11.0 4.4
C 3.684 -1.101 -0.328 18.9 -34.4 -7.1
C 2.942 0.037 -0.299 -27.1 18.8 4.2
H -3.076 -1.245 1.862 4.3 1.0 -11.1
H -3.272 -1.454 0.119 -4.3 -5.0 -9.8
H -1.748 -1.904 0.933 3.6 -6.5 -4.2
H -3.549 1.045 1.686 -10.3 3.4 5.3
H -2.620 2.156 0.714 0.8 0.0 -3.3
H -3.774 1.026 -0.082 -0.7 2.7 0.6
H -0.540 -0.727 -0.428 -2.7 4.3 -5.2
H 0.963 0.641 -2.167 10.8 -11.2 -0.7
H 0.497 2.321 -2.405 -2.4 -3.6 5.7
H -0.797 2.279 -0.349 -2.4 10.4 0.2
H 1.614 2.298 0.319 -0.9 -11.5 -4.3
H 0.514 1.546 1.500 14.9 -5.6 -29.9
H 0.543 -0.918 1.873 16.8 -1.4 -10.7
H 1.863 -2.999 1.812 0.5 8.1 -3.3
H 3.869 -3.160 0.362 -7.7 15.2 0.0
H 4.555 -1.156 -0.970 0.3 -0.2 3.0
H 3.230 0.883 -0.892 3.3 6.8 -3.3